# Conformers (computed, isolated molecules, atoms numbered as in the SMILES, hydrogens last, ±0.1 kcal/mol)

## O=C(COc1ccccc1)SCS

conformer	shape	energy above the lowest (kcal/mol)
1	O1-C2-C3-O4 -160°; C2-C3-O4-C5 78°; C3-O4-C5-C6 177°; O1-C2-S11-C12 -1°; C2-S11-C12-S13 -77°	0.00
2	O1-C2-C3-O4 -180°; C2-C3-O4-C5 179°; C3-O4-C5-C6 1°; O1-C2-S11-C12 0°; C2-S11-C12-S13 78°	0.56
3	O1-C2-C3-O4 -20°; C2-C3-O4-C5 -70°; C3-O4-C5-C6 -1°; O1-C2-S11-C12 0°; C2-S11-C12-S13 78°	1.31
4	O1-C2-C3-O4 -19°; C2-C3-O4-C5 -71°; C3-O4-C5-C6 179°; O1-C2-S11-C12 -5°; C2-S11-C12-S13 -74°	1.64

## C#CCC(=C)/C=C/c1ccc(C)cc1

conformer	shape	energy above the lowest (kcal/mol)
1	C2-C3-C4-C5 0°; C3-C4-C6-C7 0°; C6-C7-C8-C9 -173°	0.00
2	C2-C3-C4-C5 113°; C3-C4-C6-C7 0°; C6-C7-C8-C9 -1°	0.54
3	C2-C3-C4-C5 2°; C3-C4-C6-C7 -146°; C6-C7-C8-C9 -163°	2.80
4	C2-C3-C4-C5 -120°; C3-C4-C6-C7 145°; C6-C7-C8-C9 -14°	2.97

## O=C(O)[C@H]1CCC[C@H](Cl)C1

conformer	shape	energy above the lowest (kcal/mol)
1	O1-C2-O3-H11 0°; O1-C2-C4-C5 -110°; C2 on C4 equatorial; Cl9 on C8 axial	0.00
2	O1-C2-O3-H11 0°; O1-C2-C4-C5 107°; C2 on C4 equatorial; Cl9 on C8 axial	1.12
3	O1-C2-O3-H11 1°; O1-C2-C4-C5 -105°	6.33
4	O1-C2-O3-H11 0°; O1-C2-C4-C5 100°	7.13